## Computed bond dissociation enthalpies (gas phase, 298.15 K, ±0.03 eV)

### CC(=O)Nc1cc(F)ccc1C(N)=O

bond: radicals formed | bond dissociation enthalpy (eV)
- C-N: acetyl radical, C[C]=O + [NH]c1cc(F)ccc1C(N)=O | 3.848
- C-C: methyl radical, [CH3] + NC(=O)c1ccc(F)cc1N[C]=O | 3.866
- C-H: [CH2]C(=O)Nc1cc(F)ccc1C(N)=O + hydrogen atom, [H] | 4.239
- C-N: CC(=O)Nc1cc(F)ccc1[C]=O + amino radical, [NH2] | 4.271
- N-H: CC(=O)[N]c1cc(F)ccc1C(N)=O + hydrogen atom, [H] | 4.331
- C-C: CC(=O)Nc1[c]ccc(F)c1 + N[C]=O | 4.590
- C-H: CC(=O)Nc1cc(F)c[c]c1C(N)=O + hydrogen atom, [H] | 4.781
- N-H: CC(=O)Nc1cc(F)ccc1C([NH])=O + hydrogen atom, [H] | 4.809
- C-N: CC([NH])=O + NC(=O)c1[c]cc(F)cc1 | 4.868
- C-H: CC(=O)Nc1[c]c(F)ccc1C(N)=O + hydrogen atom, [H] | 4.979
- C-H: CC(=O)Nc1cc(F)[c]cc1C(N)=O + hydrogen atom, [H] | 5.038
- C-F: CC(=O)Nc1c[c]ccc1C(N)=O + fluorine atom, [F] | 5.496

### CC(=O)Nc1ccc(Br)c(CN)c1

- C-N: [CH2]c1cc(NC(C)=O)ccc1Br + amino radical, [NH2] | 3.217
- C-H: CC(=O)Nc1ccc(Br)c([CH]N)c1 + hydrogen atom, [H] | 3.513
- C-N: acetyl radical, C[C]=O + [NH]c1ccc(Br)c(CN)c1 | 3.593
- C-Br: CC(=O)Nc1cc[c]c(CN)c1 + bromine atom, [Br] | 3.601
- C-C: methyl radical, [CH3] + NCc1cc(N[C]=O)ccc1Br | 3.826
- N-H: CC(=O)[N]c1ccc(Br)c(CN)c1 + hydrogen atom, [H] | 4.164
- C-C: CC(=O)Nc1c[c]c(Br)cc1 + [CH2]N | 4.228
- C-H: [CH2]C(=O)Nc1ccc(Br)c(CN)c1 + hydrogen atom, [H] | 4.248
- N-H: CC(=O)Nc1ccc(Br)c(C[NH])c1 + hydrogen atom, [H] | 4.376
- C-N: CC([NH])=O + NCc1c[c]ccc1Br | 4.770
- C-H: CC(=O)Nc1[c]c(CN)c(Br)cc1 + hydrogen atom, [H] | 4.887
- C-H: CC(=O)Nc1[c]cc(Br)c(CN)c1 + hydrogen atom, [H] | 4.915
- C-H: CC(=O)Nc1c[c]c(Br)c(CN)c1 + hydrogen atom, [H] | 4.928

### CC(=O)Nc1ccc(Br)cc1OC(C)=O

- C-O: CC(=O)Nc1ccc(Br)cc1[O] + acetyl radical, C[C]=O | 2.919
- C-Br: CC(=O)Nc1cc[c]cc1OC(C)=O + bromine atom, [Br] | 3.571
- C-N: acetyl radical, C[C]=O + CC(=O)Oc1cc(Br)ccc1[NH] | 3.580
- C-C: methyl radical, [CH3] + CC(=O)Oc1cc(Br)ccc1N[C]=O | 3.838
- C-C: CC(=O)Nc1ccc(Br)cc1O[C]=O + methyl radical, [CH3] | 4.054
- N-H: CC(=O)[N]c1ccc(Br)cc1OC(C)=O + hydrogen atom, [H] | 4.141
- C-H: [CH2]C(=O)Nc1ccc(Br)cc1OC(C)=O + hydrogen atom, [H] | 4.247
- C-H: [CH2]C(=O)Oc1cc(Br)ccc1NC(C)=O + hydrogen atom, [H] | 4.269
- C-O: CC(=O)Nc1[c]cc(Br)cc1 + CC([O])=O | 4.334
- C-N: CC([NH])=O + CC(=O)Oc1[c]ccc(Br)c1 | 4.865
- C-H: CC(=O)Nc1[c]cc(Br)cc1OC(C)=O + hydrogen atom, [H] | 4.925
- C-H: CC(=O)Nc1c[c]c(Br)cc1OC(C)=O + hydrogen atom, [H] | 4.962
- C-H: CC(=O)Nc1ccc(Br)[c]c1OC(C)=O + hydrogen atom, [H] | 4.973